Conformers of C[C@H]1C[C@](O)(/C=N/c2cc(F)cc([C@@H](F)CO)n2)[C@@H]2SCS[C@@H]12, calculated (isolated molecules, atoms numbered as in the SMILES, hydrogens last, ±0.1 kcal/mol):

| conformer | shape | ΔE (kcal/mol) |
| --- | --- | --- |
| 1 | C3-C4-O5-H30 -133°; C3-C4-C6-N7 129°; C6-N7-C8-C9 152°; C12-C13-C14-F15 9°; C13-C14-C16-O17 74°; hydrogen bond O5-H···N7 2.03 Å; hydrogen bond O17-H···N18 2.14 Å | 0.00 |
| 2 | C3-C4-O5-H30 -124°; C3-C4-C6-N7 121°; C6-N7-C8-C9 -179°; C12-C13-C14-F15 -7°; C13-C14-C16-O17 177°; hydrogen bond O5-H···N7 1.99 Å | 1.99 |
| 3 | C3-C4-O5-H30 -125°; C3-C4-C6-N7 123°; C6-N7-C8-C9 -155°; C12-C13-C14-F15 -7°; C13-C14-C16-O17 -60°; hydrogen bond O5-H···N7 2.00 Å | 2.50 |
| 4 | C3-C4-O5-H30 -126°; C3-C4-C6-N7 125°; C6-N7-C8-C9 -159°; C12-C13-C14-F15 -11°; C13-C14-C16-O17 -54°; hydrogen bond O5-H···N7 2.00 Å | 4.16 |